## Computed vibrations (isolated molecules, harmonic)

### C[C@H](CC(C)(C)C)CS(=O)(=O)c1cnc(OC(F)(F)F)c(N)n1, C13H20F3N3O3S

Vibrational wavenumbers, cm⁻¹: 14, 29, 38, 46, 50, 69, 91, 96, 115, 147, 166, 172, 208, 220, 227, 241, 248, 267, 269, 276, 282, 289, 310, 329, 349, 362, 368, 381, 400, 408, 429, 444, 455, 462, 498, 510, 516, 529, 551, 564, 594, 627, 666, 680, 719, 755, 788, 796, 838, 856, 879, 898, 922, 931, 933, 946, 952, 959, 981, 1000, 1033, 1046, 1067, 1085, 1106, 1155, 1166, 1189, 1200, 1221, 1236, 1246, 1251, 1269, 1276, 1285, 1290, 1294, 1323, 1336, 1363, 1383, 1390, 1400, 1400, 1405, 1416, 1428, 1447, 1450, 1483, 1488, 1492, 1494, 1504, 1506, 1515, 1516, 1518, 1525, 1591, 1622, 1665, 3003, 3022, 3022, 3027, 3029, 3048, 3048, 3079, 3093, 3097, 3101, 3103, 3103, 3106, 3111, 3124, 3137, 3239, 3609, 3742
Zero-point energy: 213.1 kcal/mol
Entropy at 298.15 K (vibrations below 60 cm^-1 counted as 60): 674.9 J/(mol K)
Rotational constants (GHz): 0.345, 0.150, 0.124

### C[C@H](CC(C)(C)C)c1cc(F)ccn1, C12H18FN

Vibrational wavenumbers, cm⁻¹: 30, 50, 68, 143, 178, 188, 238, 241, 243, 250, 266, 289, 293, 346, 358, 364, 411, 420, 469, 493, 517, 519, 610, 656, 752, 763, 772, 840, 878, 890, 902, 936, 949, 951, 959, 984, 986, 1011, 1027, 1043, 1068, 1094, 1111, 1134, 1162, 1202, 1245, 1267, 1291, 1307, 1311, 1318, 1338, 1378, 1383, 1399, 1402, 1406, 1429, 1455, 1477, 1485, 1491, 1492, 1499, 1511, 1511, 1516, 1518, 1524, 1631, 1647, 3012, 3020, 3022, 3030, 3035, 3048, 3068, 3095, 3097, 3099, 3101, 3103, 3112, 3119, 3124, 3175, 3208, 3227
Zero-point energy: 174.4 kcal/mol
Entropy at 298.15 K (vibrations below 60 cm^-1 counted as 60): 491.4 J/(mol K)
Rotational constants (GHz): 1.058, 0.434, 0.398

### C[C@H](CC(C)(C)C)c1ncccc1CO, C13H21NO

Vibrational wavenumbers, cm⁻¹: 26, 34, 65, 101, 138, 146, 179, 215, 218, 240, 249, 258, 275, 284, 290, 308, 344, 363, 371, 411, 430, 455, 492, 511, 583, 598, 610, 748, 759, 792, 806, 839, 894, 911, 946, 950, 958, 966, 973, 998, 1025, 1041, 1050, 1061, 1074, 1091, 1099, 1124, 1142, 1182, 1201, 1207, 1240, 1256, 1277, 1292, 1295, 1309, 1317, 1334, 1380, 1398, 1400, 1403, 1406, 1428, 1446, 1476, 1482, 1485, 1490, 1491, 1494, 1499, 1509, 1513, 1513, 1518, 1523, 1623, 1637, 2993, 3014, 3020, 3022, 3028, 3029, 3030, 3065, 3079, 3095, 3096, 3099, 3101, 3103, 3106, 3111, 3120, 3170, 3202, 3222, 3865
Zero-point energy: 200.2 kcal/mol
Entropy at 298.15 K (vibrations below 60 cm^-1 counted as 60): 525.6 J/(mol K)
Rotational constants (GHz): 0.810, 0.420, 0.377

### C[C@H](CC(C)(C)C)c1nnno1, C8H15N3O

Vibrational wavenumbers, cm⁻¹: 14, 66, 77, 141, 186, 194, 238, 245, 277, 280, 293, 315, 345, 382, 408, 413, 495, 524, 654, 688, 697, 759, 787, 900, 906, 949, 953, 962, 965, 979, 1029, 1034, 1045, 1067, 1084, 1102, 1136, 1202, 1246, 1294, 1310, 1323, 1367, 1379, 1390, 1404, 1406, 1418, 1434, 1438, 1480, 1488, 1494, 1496, 1504, 1508, 1516, 1519, 1529, 1591, 3019, 3024, 3026, 3032, 3044, 3064, 3094, 3100, 3102, 3103, 3107, 3109, 3115, 3128, 3132
Zero-point energy: 145.1 kcal/mol
Entropy at 298.15 K (vibrations below 60 cm^-1 counted as 60): 460.2 J/(mol K)
Rotational constants (GHz): 1.500, 0.652, 0.564

### C[C@H](CC(C)(C)[C@@H]1CCC[C@@H]1S(C)(=O)=O)c1scnc1S(N)(=O)=O, C15H26N2O4S3

Vibrational wavenumbers, cm⁻¹: 19, 33, 51, 52, 64, 80, 93, 102, 119, 122, 136, 164, 182, 186, 198, 206, 217, 226, 234, 246, 266, 271, 280, 299, 308, 316, 324, 342, 356, 360, 386, 396, 431, 458, 471, 485, 496, 510, 527, 549, 585, 589, 613, 644, 650, 690, 698, 707, 742, 769, 776, 821, 828, 842, 868, 888, 896, 904, 909, 918, 934, 956, 972, 977, 987, 991, 1011, 1016, 1035, 1050, 1073, 1088, 1103, 1114, 1136, 1154, 1162, 1176, 1184, 1203, 1211, 1228, 1234, 1247, 1269, 1279, 1299, 1302, 1304, 1317, 1340, 1341, 1346, 1351, 1356, 1366, 1380, 1386, 1402, 1406, 1411, 1421, 1429, 1460, 1470, 1475, 1490, 1492, 1496, 1501, 1502, 1506, 1509, 1517, 1520, 1527, 1543, 1600, 2983, 3011, 3026, 3036, 3037, 3061, 3066, 3072, 3078, 3100, 3102, 3103, 3104, 3109, 3113, 3120, 3126, 3130, 3138, 3142, 3151, 3164, 3185, 3230, 3522, 3635
Zero-point energy: 260.2 kcal/mol
Entropy at 298.15 K (vibrations below 60 cm^-1 counted as 60): 704.4 J/(mol K)
Rotational constants (GHz): 0.270, 0.173, 0.151